**Calculated bond lengths and angles (gas phase, atoms numbered as in the SMILES, hydrogens last)**

NC/C=C/C=C/C=C\c1ccccc1

bond: length (Å)
- N1-C2: 1.464
- C2-C3: 1.493
- C3=C4: 1.341
- C4-C5: 1.447
- C5=C6: 1.349
- C6-C7: 1.446
- C7=C8: 1.348
- C8-C9: 1.469
- C9:C10: 1.399
- C10:C11: 1.390
- C11:C12: 1.390
- C12:C13: 1.391
- C13:C14: 1.388
- C14:C9: 1.399
- N1-H15: 1.011
- N1-H16: 1.012
- C2-H17: 1.092
- C2-H18: 1.096
- C3-H19: 1.085
- C4-H20: 1.086
- C5-H21: 1.086
- C6-H22: 1.083
- C7-H23: 1.084
- C8-H24: 1.084
- C10-H25: 1.081
- C11-H26: 1.081
- C12-H27: 1.081
- C13-H28: 1.081
- C14-H29: 1.082

angle: value (degrees)
- N1-C2-C3: 109.8
- C2-C3-C4: 124.0
- C3-C4-C5: 123.8
- C4-C5-C6: 123.7
- C5-C6-C7: 122.7
- C6-C7-C8: 127.1
- C7-C8-C9: 127.4
- C8-C9-C10: 122.7
- C8-C9-C14: 119.0
- C10-C9-C14: 118.3
- C9-C10-C11: 120.7
- C10-C11-C12: 120.3
- C11-C12-C13: 119.5
- C12-C13-C14: 120.1

NC/C=C/C=C\C=C\c1ccccc1

bond: length (Å)
- N1-C2: 1.464
- C2-C3: 1.493
- C3=C4: 1.341
- C4-C5: 1.449
- C5=C6: 1.352
- C6-C7: 1.444
- C7=C8: 1.347
- C8-C9: 1.462
- C9:C10: 1.399
- C10:C11: 1.390
- C11:C12: 1.389
- C12:C13: 1.393
- C13:C14: 1.386
- C14:C9: 1.401
- N1-H15: 1.011
- N1-H16: 1.011
- C2-H17: 1.092
- C2-H18: 1.096
- C3-H19: 1.085
- C4-H20: 1.084
- C5-H21: 1.084
- C6-H22: 1.084
- C7-H23: 1.082
- C8-H24: 1.086
- C10-H25: 1.083
- C11-H26: 1.081
- C12-H27: 1.081
- C13-H28: 1.081
- C14-H29: 1.081

angle: value (degrees)
- N1-C2-C3: 109.8
- C2-C3-C4: 124.1
- C3-C4-C5: 123.0
- C4-C5-C6: 126.2
- C5-C6-C7: 126.2
- C6-C7-C8: 122.4
- C7-C8-C9: 126.6
- C8-C9-C10: 118.9
- C8-C9-C14: 123.0
- C10-C9-C14: 118.1
- C9-C10-C11: 121.2
- C10-C11-C12: 120.1
- C11-C12-C13: 119.4
- C12-C13-C14: 120.4